## Conformers (calculated, gas phase, atoms numbered as in the SMILES, hydrogens last, ±0.1 kcal/mol)

### O=S(=O)(c1ccc2nccnc2c1)c1cccc2nc(F)cnc12

| conformer | shape | relative energy (kcal/mol) |
| --- | --- | --- |
| 1 | O1-S2-C4-C5 -167°; O1-S2-C14-C15 126° | 0.00 |
| 2 | O1-S2-C4-C5 -13°; O1-S2-C14-C15 -125° | 0.16 |

### O=S(=O)(c1ccc2nnccc2c1)c1ccnc(O)c1CCO

| conformer | shape | relative energy (kcal/mol) |
| --- | --- | --- |
| 1 | O1-S2-C4-C5 180°; O1-S2-C14-C15 139°; N17-C18-O19-H31 0°; C18-C20-C21-C22 -78°; C20-C21-C22-O23 -52°; hydrogen bond O23-H···O1 2.00 Å | 0.00 |
| 2 | O1-S2-C4-C5 -126°; O1-S2-C14-C15 -4°; N17-C18-O19-H31 0°; C18-C20-C21-C22 77°; C20-C21-C22-O23 51°; hydrogen bond O23-H···O3 2.01 Å | 0.84 |
| 3 | O1-S2-C4-C5 176°; O1-S2-C14-C15 132°; N17-C18-O19-H31 -1°; C18-C20-C21-C22 68°; C20-C21-C22-O23 62° | 1.46 |
| 4 | O1-S2-C4-C5 50°; O1-S2-C14-C15 -6°; N17-C18-O19-H31 0°; C18-C20-C21-C22 87°; C20-C21-C22-O23 -52° | 1.75 |

### O=S(=O)(c1ccc2nonc2c1)[C@@H]1CCCc2ccccc21

| conformer | shape | relative energy (kcal/mol) |
| --- | --- | --- |
| 1 | O1-S2-C4-C5 -37°; O1-S2-C13-C14 -175° | 0.00 |
| 2 | O1-S2-C4-C5 -38°; O1-S2-C13-C14 -166° | 0.01 |
| 3 | O1-S2-C4-C5 -34°; O1-S2-C13-C14 -56° | 0.61 |
| 4 | O1-S2-C4-C5 157°; O1-S2-C13-C14 -72° | 0.87 |
| 5 | O1-S2-C4-C5 153°; O1-S2-C13-C14 -59° | 0.95 |

### O=S(=O)(c1cccc(Cl)c1)c1nnc(F)c2c1C[C@@H](CCO)C2

| conformer | shape | relative energy (kcal/mol) |
| --- | --- | --- |
| 1 | O1-S2-C4-C5 156°; O1-S2-C11-N12 178°; C18-C19-C20-C21 63°; C19-C20-C21-O22 -69°; C20-C21-O22-H35 -171° | 0.00 |
| 2 | O1-S2-C4-C5 23°; O1-S2-C11-N12 -104°; C18-C19-C20-C21 -62°; C19-C20-C21-O22 -60°; C20-C21-O22-H35 179° | 0.24 |
| 3 | O1-S2-C4-C5 154°; O1-S2-C11-N12 127°; C18-C19-C20-C21 180°; C19-C20-C21-O22 57°; C20-C21-O22-H35 176° | 0.43 |
| 4 | O1-S2-C4-C5 154°; O1-S2-C11-N12 124°; C18-C19-C20-C21 -169°; C19-C20-C21-O22 -63°; C20-C21-O22-H35 -176° | 0.44 |
| 5 | O1-S2-C4-C5 -151°; O1-S2-C11-N12 -45°; C18-C19-C20-C21 62°; C19-C20-C21-O22 -70°; C20-C21-O22-H35 -180° | 0.56 |

### O=S(=O)(c1cccc(O)c1)[C@@H]1CCC[C@@]23CC[C@H]2[C@@H](NO)S[C@@H]13

| conformer | shape | relative energy (kcal/mol) |
| --- | --- | --- |
| 1 | O1-S2-C4-C5 166°; C7-C8-O9-H27 -1°; O1-S2-C11-C12 60°; C18-C19-N20-O21 -171°; C19-N20-O21-H43 -116°; S2 on C11 axial; C16 on C15 axial; C18 on C15 equatorial; S22 on C23 axial | 0.00 |
| 2 | O1-S2-C4-C5 -168°; C7-C8-O9-H27 0°; O1-S2-C11-C12 65°; C18-C19-N20-O21 -87°; C19-N20-O21-H43 123° | 0.90 |
| 3 | O1-S2-C4-C5 15°; C7-C8-O9-H27 -179°; O1-S2-C11-C12 66°; C18-C19-N20-O21 169°; C19-N20-O21-H43 -55° | 0.94 |
| 4 | O1-S2-C4-C5 153°; C7-C8-O9-H27 -3°; O1-S2-C11-C12 171°; C18-C19-N20-O21 -173°; C19-N20-O21-H43 -115° | 1.11 |
| 5 | O1-S2-C4-C5 36°; C7-C8-O9-H27 -178°; O1-S2-C11-C12 -179°; C18-C19-N20-O21 -88°; C19-N20-O21-H43 123° | 1.73 |

### O=S(=O)(c1cccc2c1OCCCC2)c1ccnc2onnc12

| conformer | shape | relative energy (kcal/mol) |
| --- | --- | --- |
| 1 | O1-S2-C4-C5 125°; O1-S2-C15-C16 -12° | 0.00 |
| 2 | O1-S2-C4-C5 6°; O1-S2-C15-C16 31° | 0.57 |
| 3 | O1-S2-C4-C5 14°; O1-S2-C15-C16 -117° | 1.17 |